**Calculated reaction energies (gas phase, 298.15 K, from a machine-learned potential, ±0.7 kcal/mol)**

reaction: type | ΔH (kcal/mol) | Gibbs energy of reaction (kcal/mol) | log10 K
- CN(C)C(O)COP(=O)(O)O + methane (C) = CC(O)N(C)C + methyl phosphate (COP(=O)(O)O): exchange of groups with methane | 13.2 | 7.9 | -5.8
- CN(C)C(O)COP(=O)(O)O + methane (C) = CCOP(=O)(O)O + CN(C)CO: exchange of groups with methane | 13.6 | 7.9 | -5.8
- CN(C)C(O)COP(=O)(O)O + chlorine (ClCl) = CN(C)C(O)C(Cl)OP(=O)(O)O + hydrogen chloride (Cl): chlorination of a saturated carbon | -27.3 | -26.6 | 19.5
- CN(C)C(O)COP(=O)(O)O = CN(C)C(=O)COP(=O)(O)O + hydrogen ([H][H]): loss of hydrogen from the alcohol | 5.9 | -5.2 | 3.8
- COC(=O)C(O)COP(=O)(O)O + water (O) = methanol (CO) + O=C(O)C(O)COP(=O)(O)O: hydrolysis of the C(=O)-O bond | 4.7 | 2.9 | -2.1
- COC(=O)C(O)COP(=O)(O)O + methane (C) = COC(=O)C(C)O + methyl phosphate (COP(=O)(O)O): exchange of groups with methane | 6.5 | 2.0 | -1.5
- COC(=O)C(O)COP(=O)(O)O + chlorine (ClCl) = COC(=O)C(O)(Cl)COP(=O)(O)O + hydrogen chloride (Cl): chlorination of a saturated carbon | -30.0 | -29.3 | 21.4
- COC(=O)C(O)COP(=O)(O)O + water (O) = COC(=O)C(O)CO + phosphoric acid (O=P(O)(O)O): hydrolysis of the phosphate | 2.7 | 0.2 | -0.2
- COC(O)COP(=O)(O)O + chlorine (ClCl) = COC(O)C(Cl)OP(=O)(O)O + hydrogen chloride (Cl): chlorination of a saturated carbon | -27.2 | -27.1 | 19.8
- COC(O)COP(=O)(O)O + water (O) = COC(O)CO + phosphoric acid (O=P(O)(O)O): hydrolysis of the phosphate | 4.7 | 2.0 | -1.5
- COC(O)COP(=O)(O)O + methane (C) = COC(C)O + methyl phosphate (COP(=O)(O)O): exchange of groups with methane | 8.5 | 3.9 | -2.8
- COC(O)COP(=O)(O)O + methane (C) = CCOP(=O)(O)O + COCO: exchange of groups with methane | 10.9 | 6.3 | -4.6